## Calculated enthalpies of isomers (gas phase, 298.15 K)

### C10H11F3O3 (±0.7 kcal/mol)

isomer: ΔH relative to the lowest isomer listed (kcal/mol)
- OCC(O)(O)Cc1ccc(C(F)(F)F)cc1: 0.0
- Cc1ccc(C(O)(O)COC(F)(F)F)cc1: 1.4
- OC(O)[C@H](O)Cc1ccc(C(F)(F)F)cc1: 1.9
- COC(O)(O)Cc1ccc(C(F)(F)F)cc1: 3.8
- CCOc1cccc([C@H](O)OC(F)(F)F)c1: 13.4
- COc1ccc([C@H](O)COC(F)(F)F)cc1: 20.6
- OC[C@H](COC(F)(F)F)Oc1ccccc1: 21.0
- OCOCOCc1ccc(C(F)(F)F)cc1: 23.7

### C2H3N5O2 (±0.19 kcal/mol)

- O/N=C(\O)n1ncnn1: 0.0
- O/N=C(/O)n1ncnn1: 4.7

### C2H5BN2O2 (±0.3 kcal/mol)

- CC(=[N+]=[N-])B(O)O: 0.0
- [N-]=[N+]=CCB(O)O: 8.9

### C14H24ClN5O2S (±1 kcal/mol)

- NN[C@](Cl)(O[C@@]1(CCO)CCCCCSC1)c1nccc(N)n1: 0.0
- CS[C@H]1CC[C@@H]([C@H](CO)Oc2cnc(Cl)nn2)[C@@H]([C@@H](N)CN)C1: 14.9